Reaction energies (computed, isolated molecules, 298.15 K, ±0.02 eV):

reaction: type | reaction enthalpy (eV)
O=Cc1nncs1 + nitric acid, O[N+](=O)[O-] = O=Cc1nnc([N+](=O)[O-])s1 + water, O: nitration of the aromatic ring with nitric acid | -0.790
O=Cc1nncs1 + hydrogen peroxide, OO = O=C(O)c1nncs1 + water, O: oxidation of the C(=O)-H group with hydrogen peroxide | -3.723
O=Cc1nncs1 + hydrogen cyanide, C#N = N#CC(O)c1nncs1: addition of hydrogen cyanide to the carbonyl group | -0.420
O=Cc1nncs1 + methanol, CO = COC(O)c1nncs1: addition of methanol to the carbonyl group | -0.483
O=Cc1nncs1 + water, O = OC(O)c1nncs1: hydration of the carbonyl group | -0.254
O=Cc1nncs1 + hydrogen, [H][H] = OCc1nncs1: hydrogenation of the C=O bond | -0.776
O=Cc1nncs1 + methane, C = formaldehyde, C=O + Cc1nncs1: exchange of groups with methane | 0.325